Bonds broken and formed (calculated, gas phase, 298.15 K, bond dissociation enthalpies in kJ/mol, ±1.9 kJ/mol)

CC1(F)CCCC1 + ammonia, N -> CC1(N)CCCC1 + hydrogen fluoride, F: ΔH 7 kJ/mol
  broken: C-F in CC1(F)CCCC1 480, N-H in ammonia, N 449
  formed: C-N in CC1(N)CCCC1 352, F-H in hydrogen fluoride, F 570